# Geometry and vibrations, calculated (isolated molecules, Å, at the energy minimum)

## CS(=O)(=O)COCC=O, C4H8O4S

17
CS(=O)(=O)COCC=O C4H8O4S
C 0.27 -0.60 -2.46
C -1.04 0.95 1.11
H 0.15 -1.91 0.14
H -2.02 1.38 0.93
C -0.88 0.76 2.60
H -1.00 1.69 3.18
O -0.63 -0.29 3.13
H 0.89 -0.69 1.20
H 0.23 -1.68 -2.57
H -0.72 -0.17 -2.34
C 0.28 -0.85 0.31
O -0.99 -0.26 0.38
O 2.47 -0.93 -1.09
H 0.78 -0.15 -3.31
S 1.24 -0.19 -1.05
H -0.29 1.67 0.76
O 1.27 1.24 -0.93

Vibrational wavenumbers, cm⁻¹: 50, 69, 130, 160, 182, 203, 259, 270, 329, 371, 432, 456, 526, 698, 718, 772, 794, 859, 948, 969, 998, 1015, 1114, 1168, 1190, 1275, 1317, 1325, 1352, 1372, 1398, 1408, 1457, 1465, 1466, 1480, 1794, 2930, 3032, 3065, 3068, 3096, 3142, 3172, 3180
Zero-point energy: 337.8 kJ/mol
Entropy at 298.15 K (vibrations below 60 cm^-1 counted as 60): 413.7 J/(mol K)
Rotational constants (GHz): 2.981, 0.804, 0.775

## CS(=O)(=O)COCCCl, C4H9ClO3S

18
CS(=O)(=O)COCCCl C4H9ClO3S
O -0.57 0.14 0.61
H -0.92 -1.75 -0.19
O 1.12 -0.51 -1.81
S 1.32 -1.29 -0.62
H -0.65 1.08 -1.23
H 2.67 -1.03 1.29
H 3.43 -0.43 -0.22
H -1.35 2.58 0.69
H 2.16 0.54 0.59
C -2.04 1.93 0.15
C -0.18 -1.17 0.37
O 1.65 -2.68 -0.71
C 2.52 -0.46 0.38
Cl -3.31 1.43 1.30
H 0.03 -1.66 1.32
C -1.32 0.75 -0.43
H -2.52 2.50 -0.64
H -2.03 0.03 -0.84

Vibrational wavenumbers, cm⁻¹: 11, 59, 73, 122, 183, 213, 235, 255, 326, 360, 383, 452, 502, 563, 696, 702, 789, 833, 942, 970, 980, 1002, 1043, 1093, 1166, 1193, 1224, 1278, 1291, 1333, 1339, 1354, 1380, 1429, 1457, 1464, 1466, 1478, 1516, 3032, 3033, 3064, 3086, 3100, 3126, 3161, 3172, 3179
Zero-point energy: 365.5 kJ/mol
Entropy at 298.15 K (vibrations below 60 cm^-1 counted as 60): 431.3 J/(mol K)
Rotational constants (GHz): 3.219, 0.472, 0.463

## CS(=O)(=O)COCCF, C4H9FO3S

18
CS(=O)(=O)COCCF C4H9FO3S
H -3.10 -0.53 -0.15
H 1.59 0.20 2.46
C -2.33 -1.01 -0.74
C 0.29 1.39 0.05
H -1.59 0.70 -1.77
F -1.84 -2.08 -0.01
O 2.88 1.44 0.31
H -0.39 -0.59 -1.52
O 1.88 -0.45 -0.97
H -2.77 -1.41 -1.66
C 1.65 -0.47 1.61
C -1.22 -0.06 -1.07
O -0.83 0.57 0.15
S 1.84 0.47 0.13
H 0.29 2.08 0.89
H 2.55 -1.09 1.68
H 0.76 -1.09 1.52
H 0.35 1.94 -0.89

Vibrational wavenumbers, cm⁻¹: 23, 44, 115, 162, 190, 211, 238, 278, 320, 348, 405, 450, 509, 572, 694, 797, 858, 905, 948, 974, 1003, 1071, 1108, 1141, 1168, 1190, 1271, 1279, 1316, 1334, 1357, 1378, 1411, 1452, 1458, 1466, 1469, 1506, 1512, 3016, 3030, 3063, 3068, 3105, 3128, 3129, 3171, 3178
Zero-point energy: 369.8 kJ/mol
Entropy at 298.15 K (vibrations below 60 cm^-1 counted as 60): 418.6 J/(mol K)
Rotational constants (GHz): 2.779, 0.774, 0.728